## Geometry of CC(=O)O/C=C/C=C\C=C\S, C8H10O2S, computed (gas phase, Å, at the energy minimum)

21
CC(=O)O/C=C/C=C\C=C\S
H -4.70 -1.26 1.12
O 2.16 0.58 -0.50
H -2.53 0.52 -0.09
O 4.09 -0.51 -0.06
C -2.04 -1.35 0.94
H 2.02 -1.23 0.53
H 5.22 1.44 -1.28
C 0.10 -0.32 0.18
C -4.27 -0.41 0.60
H -2.50 -2.18 1.45
C -2.94 -0.33 0.44
H -4.64 1.59 -0.51
C 4.14 1.58 -1.25
C 1.43 -0.42 0.12
H 3.89 2.50 -0.74
H 3.75 1.64 -2.27
S -5.48 0.72 0.06
C -0.69 -1.34 0.82
C 3.51 0.42 -0.54
H -0.37 0.54 -0.27
H -0.15 -2.18 1.25

Rotational constants (GHz): 2.849, 0.234, 0.217